# Proton affinities (computed, gas phase, 298.15 K, ±2 kJ/mol)

## C#Cc1nc(C)co1

| ion formed | atom | proton affinity (kJ/mol) |
| --- | --- | --- |
| C#Cc1[nH+]c(C)co1 | N | 901.0 |

## C#Cc1nc(C2CC2)co1

| ion formed | atom | proton affinity (kJ/mol) |
| --- | --- | --- |
| C#Cc1[nH+]c(C2CC2)co1 | N | 910.7 |

## C#Cc1nc(C=C)co1

| ion formed | atom | proton affinity (kJ/mol) |
| --- | --- | --- |
| C#Cc1[nH+]c(C=C)co1 | N | 893.6 |